**Calculated electron affinities of radicals (gas phase, 298.15 K, from a machine-learned potential, ±0.5 kcal/mol)**

radical: anion | electron affinity (kcal/mol)
- O=C([CH]c1ccco1)CC(O)CCl: O=C([CH-]c1ccco1)CC(O)CCl | 54.5
- O=C([CH]C(O)CCl)Cc1ccco1: O=C([CH-]C(O)CCl)Cc1ccco1 | 60.6
- [O]C(CCl)CC(=O)Cc1ccco1: O=C(Cc1ccco1)CC([O-])CCl | 67.3
- C#Cc1sc([O])cc1F: C#Cc1sc([O-])cc1F | 59.5
- [CH2]C(=O)OCC(C)S(C)(=O)=O: [CH2-]C(=O)OCC(C)S(C)(=O)=O | 54.3
- [CH2]S(=O)(=O)C(C)COC(C)=O: [CH2-]S(=O)(=O)C(C)COC(C)=O | 55.5
- CC(c1ccccc1)c1cc(C(C)(C)C)nn1C[O]: CC(c1ccccc1)c1cc(C(C)(C)C)nn1C[O-] | 65.3
- [O]C(=O)C1CCCOCC1: O=C([O-])C1CCCOCC1 | 79.8
- O=C(O)[C]1CCCOCC1: O=C(O)[C-]1CCCOCC1 | 36.7